# Calculated bond strengths (gas phase, 298.15 K, ±0.02 eV)

## CC(C)(Br)CS(C)(=O)=O

{"bond": "C-Br", "radicals_formed": "C[C](C)CS(C)(=O)=O + bromine atom, [Br]", "bond_dissociation_enthalpy_ev": 2.861}
{"bond": "C-S", "radicals_formed": "[CH2]C(C)(C)Br + C[S](=O)=O", "bond_dissociation_enthalpy_ev": 2.909}
{"bond": "C-S", "radicals_formed": "CC(C)(Br)C[S](=O)=O + methyl radical, [CH3]", "bond_dissociation_enthalpy_ev": 3.084}
{"bond": "C-C", "radicals_formed": "methyl radical, [CH3] + C[C](Br)CS(C)(=O)=O", "bond_dissociation_enthalpy_ev": 3.673}
{"bond": "C-C", "radicals_formed": "C[C](C)Br + [CH2]S(C)(=O)=O", "bond_dissociation_enthalpy_ev": 3.825}
{"bond": "C-H", "radicals_formed": "CC(C)(Br)[CH]S(C)(=O)=O + hydrogen atom, [H]", "bond_dissociation_enthalpy_ev": 4.277}
{"bond": "C-H", "radicals_formed": "[CH2]C(C)(Br)CS(C)(=O)=O + hydrogen atom, [H]", "bond_dissociation_enthalpy_ev": 4.318}
{"bond": "C-H", "radicals_formed": "[CH2]S(=O)(=O)CC(C)(C)Br + hydrogen atom, [H]", "bond_dissociation_enthalpy_ev": 4.541}

## CC(C)(Br)C[N+](=O)[O-]

{"bond": "C-N", "radicals_formed": "[CH2]C(C)(C)Br + O=[N+][O-]", "bond_dissociation_enthalpy_ev": 2.488}
{"bond": "C-Br", "radicals_formed": "C[C](C)C[N+](=O)[O-] + bromine atom, [Br]", "bond_dissociation_enthalpy_ev": 2.915}
{"bond": "C-C", "radicals_formed": "C[C](C)Br + [CH2][N+](=O)[O-]", "bond_dissociation_enthalpy_ev": 3.758}
{"bond": "C-C", "radicals_formed": "methyl radical, [CH3] + C[C](Br)C[N+](=O)[O-]", "bond_dissociation_enthalpy_ev": 3.812}
{"bond": "C-H", "radicals_formed": "CC(C)(Br)[CH][N+](=O)[O-] + hydrogen atom, [H]", "bond_dissociation_enthalpy_ev": 4.271}
{"bond": "C-H", "radicals_formed": "[CH2]C(C)(Br)C[N+](=O)[O-] + hydrogen atom, [H]", "bond_dissociation_enthalpy_ev": 4.341}

## CC(C)(Br)Cc1ccccc1

{"bond": "C-Br", "radicals_formed": "C[C](C)Cc1ccccc1 + bromine atom, [Br]", "bond_dissociation_enthalpy_ev": 3.064}
{"bond": "C-C", "radicals_formed": "C[C](C)Br + benzyl radical, [CH2]c1ccccc1", "bond_dissociation_enthalpy_ev": 3.295}
{"bond": "C-C", "radicals_formed": "methyl radical, [CH3] + C[C](Br)Cc1ccccc1", "bond_dissociation_enthalpy_ev": 3.830}
{"bond": "C-H", "radicals_formed": "CC(C)(Br)[CH]c1ccccc1 + hydrogen atom, [H]", "bond_dissociation_enthalpy_ev": 3.904}
{"bond": "C-H", "radicals_formed": "[CH2]C(C)(Br)Cc1ccccc1 + hydrogen atom, [H]", "bond_dissociation_enthalpy_ev": 4.330}
{"bond": "C-C", "radicals_formed": "[CH2]C(C)(C)Br + phenyl radical, [c]1ccccc1", "bond_dissociation_enthalpy_ev": 4.367}
{"bond": "C-H", "radicals_formed": "CC(C)(Br)Cc1[c]cccc1 + hydrogen atom, [H]", "bond_dissociation_enthalpy_ev": 4.878}
{"bond": "C-H", "radicals_formed": "CC(C)(Br)Cc1c[c]ccc1 + hydrogen atom, [H]", "bond_dissociation_enthalpy_ev": 4.884}
{"bond": "C-H", "radicals_formed": "CC(C)(Br)Cc1cc[c]cc1 + hydrogen atom, [H]", "bond_dissociation_enthalpy_ev": 4.898}

## CC(C)(C#N)CC(=O)O

{"bond": "C-C", "radicals_formed": "C[C](C)C#N + [CH2]C(=O)O", "bond_dissociation_enthalpy_ev": 3.212}
{"bond": "C-C", "radicals_formed": "methyl radical, [CH3] + C[C](C#N)CC(=O)O", "bond_dissociation_enthalpy_ev": 3.479}
{"bond": "C-C", "radicals_formed": "[CH2]C(C)(C)C#N + O=[C]O", "bond_dissociation_enthalpy_ev": 4.021}
{"bond": "C-H", "radicals_formed": "CC(C)(C#N)[CH]C(=O)O + hydrogen atom, [H]", "bond_dissociation_enthalpy_ev": 4.162}
{"bond": "C-H", "radicals_formed": "[CH2]C(C)(C#N)CC(=O)O + hydrogen atom, [H]", "bond_dissociation_enthalpy_ev": 4.485}
{"bond": "C-O", "radicals_formed": "CC(C)(C#N)C[C]=O + hydroxyl radical, [OH]", "bond_dissociation_enthalpy_ev": 4.743}
{"bond": "O-H", "radicals_formed": "CC(C)(C#N)CC([O])=O + hydrogen atom, [H]", "bond_dissociation_enthalpy_ev": 4.790}
{"bond": "C-C", "radicals_formed": "C[C](C)CC(=O)O + [C]#N", "bond_dissociation_enthalpy_ev": 5.032}

## CC(C)(C#N)CC(F)(F)F

{"bond": "C-C", "radicals_formed": "C[C](C)C#N + [CH2]C(F)(F)F", "bond_dissociation_enthalpy_ev": 3.402}
{"bond": "C-C", "radicals_formed": "methyl radical, [CH3] + C[C](C#N)CC(F)(F)F", "bond_dissociation_enthalpy_ev": 3.424}
{"bond": "C-C", "radicals_formed": "[CH2]C(C)(C)C#N + F[C](F)F", "bond_dissociation_enthalpy_ev": 4.280}
{"bond": "C-H", "radicals_formed": "CC(C)(C#N)[CH]C(F)(F)F + hydrogen atom, [H]", "bond_dissociation_enthalpy_ev": 4.444}
{"bond": "C-H", "radicals_formed": "[CH2]C(C)(C#N)CC(F)(F)F + hydrogen atom, [H]", "bond_dissociation_enthalpy_ev": 4.498}
{"bond": "C-C", "radicals_formed": "C[C](C)CC(F)(F)F + [C]#N", "bond_dissociation_enthalpy_ev": 4.922}
{"bond": "C-F", "radicals_formed": "CC(C)(C#N)C[C](F)F + fluorine atom, [F]", "bond_dissociation_enthalpy_ev": 5.461}

## CC(C)(C#N)CC1CC1

{"bond": "C-C", "radicals_formed": "C[C](C)C#N + [CH2]C1CC1", "bond_dissociation_enthalpy_ev": 3.336}
{"bond": "C-C", "radicals_formed": "methyl radical, [CH3] + C[C](C#N)CC1CC1", "bond_dissociation_enthalpy_ev": 3.491}
{"bond": "C-H", "radicals_formed": "CC(C)(C#N)[CH]C1CC1 + hydrogen atom, [H]", "bond_dissociation_enthalpy_ev": 4.252}
{"bond": "C-C", "radicals_formed": "[CH2]C(C)(C)C#N + [CH]1CC1", "bond_dissociation_enthalpy_ev": 4.356}
{"bond": "C-H", "radicals_formed": "[CH2]C(C)(C#N)CC1CC1 + hydrogen atom, [H]", "bond_dissociation_enthalpy_ev": 4.488}
{"bond": "C-H", "radicals_formed": "CC(C)(C#N)C[C]1CC1 + hydrogen atom, [H]", "bond_dissociation_enthalpy_ev": 4.595}
{"bond": "C-H", "radicals_formed": "CC(C)(C#N)CC1[CH]C1 + hydrogen atom, [H]", "bond_dissociation_enthalpy_ev": 4.725}
{"bond": "C-C", "radicals_formed": "C[C](C)CC1CC1 + [C]#N", "bond_dissociation_enthalpy_ev": 5.154}